**Bond lengths and angles of Cc1nnccc1S(=O)(=O)[C@@H]1c2nsnc2N1CN, computed (gas phase, atoms numbered as in the SMILES, hydrogens last)**

bond	length (Å)
C1-C2	1.497
C2:N3	1.341
N3:N4	1.329
N4:C5	1.328
C5:C6	1.391
C6:C7	1.378
C7-S8	1.770
S8=O9	1.428
S8=O10	1.432
S8-C11	1.790
C11-C12	1.528
C12:N13	1.303
N13:S14	1.671
S14:N15	1.679
N15:C16	1.303
C16-N17	1.417
N17-C18	1.467
C18-N19	1.437
C7:C2	1.407
N17-C11	1.503
C16:C12	1.396

angle	value (degrees)
C1-C2-N3	114.7
C1-C2-C7	125.3
N3-C2-C7	120.0
C2-N3-N4	121.4
N3-N4-C5	119.9
N4-C5-C6	122.9
C5-C6-C7	116.9
C6-C7-S8	116.9
C6-C7-C2	118.9
S8-C7-C2	124.2
C7-S8-O9	110.4
C7-S8-O10	107.9
C7-S8-C11	102.6
O9-S8-O10	121.1